Conformers of c1ccc([C@H]2CC[C@H](C3CCC3)C2)cc1, calculated (gas phase, atoms numbered as in the SMILES, hydrogens last, ±0.4 kJ/mol):

| conformer | shape | energy above the lowest (kJ/mol) |
| --- | --- | --- |
| 1 | C3-C4-C5-C6 -67°; C7-C8-C9-C10 174° | 0.00 |
| 2 | C3-C4-C5-C6 122°; C7-C8-C9-C10 67° | 0.15 |
| 3 | C3-C4-C5-C6 -57°; C7-C8-C9-C10 -176° | 1.92 |
| 4 | C3-C4-C5-C6 -95°; C7-C8-C9-C10 176° | 2.43 |
| 5 | C3-C4-C5-C6 -62°; C7-C8-C9-C10 -64° | 2.92 |